Conformers, computed (isolated molecules, atoms numbered as in the SMILES, hydrogens last, ±0.1 kcal/mol)

CN(C)[C@H](O)[C@H](O)CCCO:

conformer: shape | energy above the lowest (kcal/mol)
1: C1-N2-C4-O5 55°; N2-C4-O5-H19 -99°; N2-C4-C6-O7 -47°; C4-C6-O7-H21 30°; C4-C6-C8-C9 -68°; hydrogen bond O5-H···O11 1.90 Å; hydrogen bond O7-H···N2 2.06 Å | 0.00
2: C1-N2-C4-O5 -178°; N2-C4-O5-H19 -54°; N2-C4-C6-O7 -167°; C4-C6-O7-H21 -52°; C4-C6-C8-C9 -67°; hydrogen bond O5-H···O11 1.95 Å; hydrogen bond O11-H···N2 1.87 Å | 0.67
3: C1-N2-C4-O5 56°; N2-C4-O5-H19 62°; N2-C4-C6-O7 79°; C4-C6-O7-H21 44°; C4-C6-C8-C9 -161°; hydrogen bond O7-H···O5 2.09 Å; hydrogen bond O11-H···O7 1.86 Å | 1.80
4: C1-N2-C4-O5 52°; N2-C4-O5-H19 79°; N2-C4-C6-O7 -45°; C4-C6-O7-H21 27°; C4-C6-C8-C9 -179°; hydrogen bond O7-H···N2 2.08 Å | 1.92
5: C1-N2-C4-O5 -69°; N2-C4-O5-H19 -79°; N2-C4-C6-O7 -44°; C4-C6-O7-H21 27°; C4-C6-C8-C9 -177°; hydrogen bond O7-H···N2 2.07 Å | 2.21

CN(C)[C@H](O)[C@H](O)CF:

1: C1-N2-C4-O5 54°; N2-C4-O5-H17 -169°; N2-C4-C6-O7 -45°; C4-C6-O7-H19 25°; C4-C6-C8-F9 -63°; hydrogen bond O7-H···N2 2.07 Å | 0.00
2: C1-N2-C4-O5 -74°; N2-C4-O5-H17 86°; N2-C4-C6-O7 -45°; C4-C6-O7-H19 25°; C4-C6-C8-F9 52°; hydrogen bond O7-H···N2 2.10 Å | 0.45
3: C1-N2-C4-O5 -68°; N2-C4-O5-H17 -92°; N2-C4-C6-O7 83°; C4-C6-O7-H19 172°; C4-C6-C8-F9 -174°; hydrogen bond O5-H···O7 2.11 Å | 1.00
4: C1-N2-C4-O5 -154°; N2-C4-O5-H17 40°; N2-C4-C6-O7 -54°; C4-C6-O7-H19 -79°; C4-C6-C8-F9 67° | 1.96
5: C1-N2-C4-O5 -76°; N2-C4-O5-H17 74°; N2-C4-C6-O7 -46°; C4-C6-O7-H19 29°; C4-C6-C8-F9 -171°; hydrogen bond O7-H···N2 2.09 Å | 1.96

CN(C)[C@H](O)[C@@H](O)CO:

1: C1-N2-C4-O5 -47°; N2-C4-O5-H17 -130°; N2-C4-C6-O7 45°; C4-C6-O7-H19 -22°; C4-C6-C8-O9 -70°; hydrogen bond O5-H···O9 1.84 Å; hydrogen bond O7-H···N2 2.05 Å | 0.00
2: C1-N2-C4-O5 50°; N2-C4-O5-H17 79°; N2-C4-C6-O7 175°; C4-C6-O7-H19 -40°; C4-C6-C8-O9 -63°; hydrogen bond O7-H···O5 2.08 Å | 0.84
3: C1-N2-C4-O5 -49°; N2-C4-O5-H17 -77°; N2-C4-C6-O7 61°; C4-C6-O7-H19 -50°; C4-C6-C8-O9 179°; hydrogen bond O5-H···O7 2.26 Å | 1.26
4: C1-N2-C4-O5 -62°; N2-C4-O5-H17 -93°; N2-C4-C6-O7 89°; C4-C6-O7-H19 157°; C4-C6-C8-O9 -171°; hydrogen bond O5-H···O7 2.02 Å; hydrogen bond O7-H···O9 2.10 Å | 1.27
5: C1-N2-C4-O5 160°; N2-C4-O5-H17 -40°; N2-C4-C6-O7 55°; C4-C6-O7-H19 97°; C4-C6-C8-O9 -77°; hydrogen bond O7-H···O9 2.13 Å; hydrogen bond O9-H···O5 2.01 Å | 1.46